Bond strengths of C=CC(=O)C(=O)CN, calculated (gas phase, 298.15 K, ±0.5 kcal/mol):

{"bond": "C-C", "radicals_formed": "[CH]=C + NCC(=O)[C]=O", "bond_dissociation_enthalpy_kcal_per_mol": 94.9}
{"bond": "C-C", "radicals_formed": "C=C[C]=O + NC[C]=O", "bond_dissociation_enthalpy_kcal_per_mol": 72.4}
{"bond": "C-C", "radicals_formed": "C=CC(=O)[C]=O + [CH2]N", "bond_dissociation_enthalpy_kcal_per_mol": 76.2}
{"bond": "C-N", "radicals_formed": "[CH2]C(=O)C(=O)C=C + [NH2]", "bond_dissociation_enthalpy_kcal_per_mol": 78.8}
{"bond": "C-H", "radicals_formed": "[CH]=CC(=O)C(=O)CN + [H]", "bond_dissociation_enthalpy_kcal_per_mol": 111.2}
{"bond": "C-H", "radicals_formed": "C=[C]C(=O)C(=O)CN + [H]", "bond_dissociation_enthalpy_kcal_per_mol": 107.1}
{"bond": "C-H", "radicals_formed": "C=CC(=O)C(=O)[CH]N + [H]", "bond_dissociation_enthalpy_kcal_per_mol": 71.3}
{"bond": "N-H", "radicals_formed": "C=CC(=O)C(=O)C[NH] + [H]", "bond_dissociation_enthalpy_kcal_per_mol": 100.7}